Conformers of OCC[C@@H]1CCC[C@@H]1N(CC/C=N\O)[C@@H]1CCOC1, computed (isolated molecules, atoms numbered as in the SMILES, hydrogens last, from a machine-learned potential, ±0.004 eV)

conformer,shape,energy above the lowest (eV)
1,H20-O1-C2-C3 -18°; O1-C2-C3-C4 77°; C2-C3-C4-C5 66°; C7-C8-N9-C10 177°; C8-N9-C10-C11 -68°; hydrogen bond O1-H···N9 1.86 Å,0.000
2,H20-O1-C2-C3 -63°; O1-C2-C3-C4 59°; C2-C3-C4-C5 -100°; C7-C8-N9-C10 -170°; C8-N9-C10-C11 -52°,0.013
3,H20-O1-C2-C3 177°; O1-C2-C3-C4 -67°; C2-C3-C4-C5 -85°; C7-C8-N9-C10 -171°; C8-N9-C10-C11 -55°,0.120
4,H20-O1-C2-C3 -19°; O1-C2-C3-C4 79°; C2-C3-C4-C5 64°; C7-C8-N9-C10 35°; C8-N9-C10-C11 -175°; hydrogen bond O1-H···N9 1.79 Å,0.163
5,H20-O1-C2-C3 178°; O1-C2-C3-C4 67°; C2-C3-C4-C5 -73°; C7-C8-N9-C10 -42°; C8-N9-C10-C11 -132°,0.170